Calculated bond strengths (gas phase, 298.15 K, machine-learned potential, ±1.9 kJ/mol)

O=C(O)C1C2C=CC21:

{"bond": "C-O", "radicals_formed": "O=[C]C1C2C=CC12 + hydroxyl radical, [OH]", "bond_dissociation_enthalpy_kj_per_mol": 456.5}
{"bond": "C-C", "radicals_formed": "O=[C]O + [CH]1C2C=CC12", "bond_dissociation_enthalpy_kj_per_mol": 415.6}
{"bond": "O-H", "radicals_formed": "[O]C(=O)C1C2C=CC21 + hydrogen atom, [H]", "bond_dissociation_enthalpy_kj_per_mol": 460.6}
{"bond": "C-H", "radicals_formed": "O=C(O)[C]1C2C=CC12 + hydrogen atom, [H]", "bond_dissociation_enthalpy_kj_per_mol": 433.9}
{"bond": "C-H", "radicals_formed": "O=C(O)C1[C]2C=CC21 + hydrogen atom, [H]", "bond_dissociation_enthalpy_kj_per_mol": 476.2}
{"bond": "C-H", "radicals_formed": "O=C(O)C1C2[C]=CC21 + hydrogen atom, [H]", "bond_dissociation_enthalpy_kj_per_mol": 463.4}

O=CC1C2C=CC12:

{"bond": "C-C", "radicals_formed": "formyl radical, [CH]=O + [CH]1C2C=CC12", "bond_dissociation_enthalpy_kj_per_mol": 376.1}
{"bond": "C-H", "radicals_formed": "O=[C]C1C2C=CC12 + hydrogen atom, [H]", "bond_dissociation_enthalpy_kj_per_mol": 371.8}
{"bond": "C-H", "radicals_formed": "O=C[C]1C2C=CC12 + hydrogen atom, [H]", "bond_dissociation_enthalpy_kj_per_mol": 418.9}
{"bond": "C-H", "radicals_formed": "O=CC1[C]2C=CC21 + hydrogen atom, [H]", "bond_dissociation_enthalpy_kj_per_mol": 470.3}
{"bond": "C-H", "radicals_formed": "O=CC1C2[C]=CC21 + hydrogen atom, [H]", "bond_dissociation_enthalpy_kj_per_mol": 463.0}